**Computed electron affinities of radicals (isolated molecules, 298.15 K, ±1.8 kJ/mol)**

radical: anion; electron affinity (kJ/mol)
[NH]CC#CCBr: [NH-]CC#CCBr; 117.2
[N-]=[N+]=CC(=O)[CH]CCO: [N-]=[N+]=CC(=O)[CH-]CCO; 221.8
[N-]=[N+]=NC(=O)[CH]Br: [N-]=[N+]=NC(=O)[CH-]Br; 242.6